**Enthalpies of homolysis (calculated, gas phase, 298.15 K, ±0.6 kcal/mol)**

CCC=C=CC(C)(C)C

{"bond": "C-C", "radicals_formed": "CCC=C=C[C](C)C + methyl radical, [CH3]", "enthalpy_of_homolysis_kcal_per_mol": 74.8}
{"bond": "C-C", "radicals_formed": "methyl radical, [CH3] + [CH2]C=C=CC(C)(C)C", "enthalpy_of_homolysis_kcal_per_mol": 77.1}
{"bond": "C-C", "radicals_formed": "[CH]=C=CCC + tert-butyl radical, C[C](C)C", "enthalpy_of_homolysis_kcal_per_mol": 77.3}
{"bond": "C-C", "radicals_formed": "ethyl radical, [CH2]C + [CH]=C=CC(C)(C)C", "enthalpy_of_homolysis_kcal_per_mol": 79.5}
{"bond": "C-H", "radicals_formed": "C[CH]C=C=CC(C)(C)C + hydrogen atom, [H]", "enthalpy_of_homolysis_kcal_per_mol": 86.0}
{"bond": "C-H", "radicals_formed": "CC[C]=C=CC(C)(C)C + hydrogen atom, [H]", "enthalpy_of_homolysis_kcal_per_mol": 88.6}
{"bond": "C-H", "radicals_formed": "CCC=C=[C]C(C)(C)C + hydrogen atom, [H]", "enthalpy_of_homolysis_kcal_per_mol": 88.7}
{"bond": "C-H", "radicals_formed": "[CH2]CC=C=CC(C)(C)C + hydrogen atom, [H]", "enthalpy_of_homolysis_kcal_per_mol": 102.3}
{"bond": "C-H", "radicals_formed": "[CH2]C(C)(C)C=C=CCC + hydrogen atom, [H]", "enthalpy_of_homolysis_kcal_per_mol": 102.9}

NC(=O)C1CCCCC1C1CC1

{"bond": "C-C", "radicals_formed": "N[C]=O + [CH]1CCCCC1C1CC1", "enthalpy_of_homolysis_kcal_per_mol": 87.4}
{"bond": "C-H", "radicals_formed": "NC(=O)[C]1CCCCC1C1CC1 + hydrogen atom, [H]", "enthalpy_of_homolysis_kcal_per_mol": 94.1}
{"bond": "C-H", "radicals_formed": "NC(=O)C1CCCC[C]1C1CC1 + hydrogen atom, [H]", "enthalpy_of_homolysis_kcal_per_mol": 95.8}
{"bond": "C-N", "radicals_formed": "amino radical, [NH2] + O=[C]C1CCCCC1C1CC1", "enthalpy_of_homolysis_kcal_per_mol": 98.8}
{"bond": "C-H", "radicals_formed": "NC(=O)C1C[CH]CCC1C1CC1 + hydrogen atom, [H]", "enthalpy_of_homolysis_kcal_per_mol": 99.0}
{"bond": "C-H", "radicals_formed": "NC(=O)C1CCC[CH]C1C1CC1 + hydrogen atom, [H]", "enthalpy_of_homolysis_kcal_per_mol": 99.1}
{"bond": "C-H", "radicals_formed": "NC(=O)C1CC[CH]CC1C1CC1 + hydrogen atom, [H]", "enthalpy_of_homolysis_kcal_per_mol": 99.2}
{"bond": "C-C", "radicals_formed": "NC(=O)C1[CH]CCCC1 + [CH]1CC1", "enthalpy_of_homolysis_kcal_per_mol": 99.5}
{"bond": "C-H", "radicals_formed": "NC(=O)C1[CH]CCCC1C1CC1 + hydrogen atom, [H]", "enthalpy_of_homolysis_kcal_per_mol": 99.8}
{"bond": "C-H", "radicals_formed": "NC(=O)C1CCCCC1[C]1CC1 + hydrogen atom, [H]", "enthalpy_of_homolysis_kcal_per_mol": 106.1}
{"bond": "C-H", "radicals_formed": "NC(=O)C1CCCCC1C1[CH]C1 + hydrogen atom, [H]", "enthalpy_of_homolysis_kcal_per_mol": 108.9}
{"bond": "N-H", "radicals_formed": "[NH]C(=O)C1CCCCC1C1CC1 + hydrogen atom, [H]", "enthalpy_of_homolysis_kcal_per_mol": 112.0}

C=NCCC(=O)O

{"bond": "C-N", "radicals_formed": "C=[N] + [CH2]CC(=O)O", "enthalpy_of_homolysis_kcal_per_mol": 74.2}
{"bond": "C-C", "radicals_formed": "[CH2]N=C + [CH2]C(=O)O", "enthalpy_of_homolysis_kcal_per_mol": 74.8}
{"bond": "C-H", "radicals_formed": "C=N[CH]CC(=O)O + hydrogen atom, [H]", "enthalpy_of_homolysis_kcal_per_mol": 87.0}
{"bond": "C-C", "radicals_formed": "[CH2]CN=C + O=[C]O", "enthalpy_of_homolysis_kcal_per_mol": 94.1}
{"bond": "C-H", "radicals_formed": "C=NC[CH]C(=O)O + hydrogen atom, [H]", "enthalpy_of_homolysis_kcal_per_mol": 95.8}
{"bond": "C-H", "radicals_formed": "[CH]=NCCC(=O)O + hydrogen atom, [H]", "enthalpy_of_homolysis_kcal_per_mol": 98.1}
{"bond": "C-O", "radicals_formed": "C=NCC[C]=O + hydroxyl radical, [OH]", "enthalpy_of_homolysis_kcal_per_mol": 109.8}
{"bond": "O-H", "radicals_formed": "C=NCCC([O])=O + hydrogen atom, [H]", "enthalpy_of_homolysis_kcal_per_mol": 110.0}

C[Si](C)(C)C(=O)CC(N)=O

{"bond": "C-C", "radicals_formed": "C[Si](C)(C)[C]=O + [CH2]C(N)=O", "enthalpy_of_homolysis_kcal_per_mol": 72.2}
{"bond": "C-Si", "radicals_formed": "C[Si](C)C + NC(=O)C[C]=O", "enthalpy_of_homolysis_kcal_per_mol": 78.0}
{"bond": "C-C", "radicals_formed": "[CH2]C(=O)[Si](C)(C)C + N[C]=O", "enthalpy_of_homolysis_kcal_per_mol": 81.2}
{"bond": "C-Si", "radicals_formed": "methyl radical, [CH3] + C[Si](C)C(=O)CC(N)=O", "enthalpy_of_homolysis_kcal_per_mol": 89.8}
{"bond": "C-H", "radicals_formed": "C[Si](C)(C)C(=O)[CH]C(N)=O + hydrogen atom, [H]", "enthalpy_of_homolysis_kcal_per_mol": 90.1}
{"bond": "C-N", "radicals_formed": "C[Si](C)(C)C(=O)C[C]=O + amino radical, [NH2]", "enthalpy_of_homolysis_kcal_per_mol": 100.0}
{"bond": "C-H", "radicals_formed": "[CH2][Si](C)(C)C(=O)CC(N)=O + hydrogen atom, [H]", "enthalpy_of_homolysis_kcal_per_mol": 100.7}
{"bond": "N-H", "radicals_formed": "C[Si](C)(C)C(=O)CC([NH])=O + hydrogen atom, [H]", "enthalpy_of_homolysis_kcal_per_mol": 113.7}

CN(C1(C=CF)CC1)C1(C(C)(C)C)NCCC1(C#N)B(O)O

{"bond": "C-N", "radicals_formed": "C[N]C1(C=CF)CC1 + CC(C)(C)[C]1NCCC1(C#N)B(O)O", "enthalpy_of_homolysis_kcal_per_mol": 56.1}
{"bond": "C-C", "radicals_formed": "CN([C]1NCCC1(C#N)B(O)O)C1(C=CF)CC1 + tert-butyl radical, C[C](C)C", "enthalpy_of_homolysis_kcal_per_mol": 61.1}
{"bond": "C-N", "radicals_formed": "methyl radical, [CH3] + CC(C)(C)C1([N]C2(C=CF)CC2)NCCC1(C#N)B(O)O", "enthalpy_of_homolysis_kcal_per_mol": 69.3}
{"bond": "C-N", "radicals_formed": "C[N]C1(C(C)(C)C)NCCC1(C#N)B(O)O + FC=C[C]1CC1", "enthalpy_of_homolysis_kcal_per_mol": 71.5}
{"bond": "C-C", "radicals_formed": "C[C](C)C1(N(C)C2(C=CF)CC2)NCCC1(C#N)B(O)O + methyl radical, [CH3]", "enthalpy_of_homolysis_kcal_per_mol": 78.2}
{"bond": "C-B", "radicals_formed": "CN(C1(C=CF)CC1)C1(C(C)(C)C)NCC[C]1C#N + O[B]O", "enthalpy_of_homolysis_kcal_per_mol": 82.3}
{"bond": "C-H", "radicals_formed": "[CH2]N(C1(C=CF)CC1)C1(C(C)(C)C)NCCC1(C#N)B(O)O + hydrogen atom, [H]", "enthalpy_of_homolysis_kcal_per_mol": 88.6}
{"bond": "C-H", "radicals_formed": "CN(C1(C=CF)CC1)C1(C(C)(C)C)N[CH]CC1(C#N)B(O)O + hydrogen atom, [H]", "enthalpy_of_homolysis_kcal_per_mol": 94.1}
{"bond": "N-H", "radicals_formed": "CN(C1(C=CF)CC1)C1(C(C)(C)C)[N]CCC1(C#N)B(O)O + hydrogen atom, [H]", "enthalpy_of_homolysis_kcal_per_mol": 94.1}
{"bond": "C-C", "radicals_formed": "CN([C]1CC1)C1(C(C)(C)C)NCCC1(C#N)B(O)O + [CH]=CF", "enthalpy_of_homolysis_kcal_per_mol": 99.4}
{"bond": "C-H", "radicals_formed": "CN(C1(C=CF)CC1)C1(C(C)(C)C)NC[CH]C1(C#N)B(O)O + hydrogen atom, [H]", "enthalpy_of_homolysis_kcal_per_mol": 101.5}
{"bond": "C-H", "radicals_formed": "[CH2]C(C)(C)C1(N(C)C2(C=CF)CC2)NCCC1(C#N)B(O)O + hydrogen atom, [H]", "enthalpy_of_homolysis_kcal_per_mol": 104.1}
{"bond": "C-C", "radicals_formed": "CN(C1(C=CF)CC1)C1(C(C)(C)C)NCC[C]1B(O)O + [C]#N", "enthalpy_of_homolysis_kcal_per_mol": 108.1}
{"bond": "C-H", "radicals_formed": "CN(C1([C]=CF)CC1)C1(C(C)(C)C)NCCC1(C#N)B(O)O + hydrogen atom, [H]", "enthalpy_of_homolysis_kcal_per_mol": 110.9}
{"bond": "O-H", "radicals_formed": "CN(C1(C=CF)CC1)C1(C(C)(C)C)NCCC1(C#N)B([O])O + hydrogen atom, [H]", "enthalpy_of_homolysis_kcal_per_mol": 111.1}
{"bond": "C-H", "radicals_formed": "CN(C1(C=CF)[CH]C1)C1(C(C)(C)C)NCCC1(C#N)B(O)O + hydrogen atom, [H]", "enthalpy_of_homolysis_kcal_per_mol": 111.1}
{"bond": "C-H", "radicals_formed": "CN(C1(C=[C]F)CC1)C1(C(C)(C)C)NCCC1(C#N)B(O)O + hydrogen atom, [H]", "enthalpy_of_homolysis_kcal_per_mol": 115.1}
{"bond": "C-F", "radicals_formed": "[CH]=CC1(N(C)C2(C(C)(C)C)NCCC2(C#N)B(O)O)CC1 + fluorine atom, [F]", "enthalpy_of_homolysis_kcal_per_mol": 126.2}
{"bond": "B-O", "radicals_formed": "CN(C1(C=CF)CC1)C1(C(C)(C)C)NCCC1([B]O)C#N + hydroxyl radical, [OH]", "enthalpy_of_homolysis_kcal_per_mol": 150.6}

CCCC(=O)Nc1cccc(C)c1

{"bond": "C-N", "radicals_formed": "CCC[C]=O + Cc1cccc([NH])c1", "enthalpy_of_homolysis_kcal_per_mol": 83.2}
{"bond": "C-C", "radicals_formed": "ethyl radical, [CH2]C + [CH2]C(=O)Nc1cccc(C)c1", "enthalpy_of_homolysis_kcal_per_mol": 85.3}
{"bond": "C-C", "radicals_formed": "[CH2]CC + Cc1cccc(N[C]=O)c1", "enthalpy_of_homolysis_kcal_per_mol": 87.4}
{"bond": "C-C", "radicals_formed": "methyl radical, [CH3] + [CH2]CC(=O)Nc1cccc(C)c1", "enthalpy_of_homolysis_kcal_per_mol": 89.6}
{"bond": "C-H", "radicals_formed": "[CH2]c1cccc(NC(=O)CCC)c1 + hydrogen atom, [H]", "enthalpy_of_homolysis_kcal_per_mol": 89.7}
{"bond": "C-H", "radicals_formed": "CC[CH]C(=O)Nc1cccc(C)c1 + hydrogen atom, [H]", "enthalpy_of_homolysis_kcal_per_mol": 93.8}
{"bond": "N-H", "radicals_formed": "CCCC(=O)[N]c1cccc(C)c1 + hydrogen atom, [H]", "enthalpy_of_homolysis_kcal_per_mol": 96.1}
{"bond": "C-H", "radicals_formed": "C[CH]CC(=O)Nc1cccc(C)c1 + hydrogen atom, [H]", "enthalpy_of_homolysis_kcal_per_mol": 98.4}
{"bond": "C-H", "radicals_formed": "[CH2]CCC(=O)Nc1cccc(C)c1 + hydrogen atom, [H]", "enthalpy_of_homolysis_kcal_per_mol": 101.6}
{"bond": "C-C", "radicals_formed": "CCCC(=O)Nc1c[c]ccc1 + methyl radical, [CH3]", "enthalpy_of_homolysis_kcal_per_mol": 103.2}
{"bond": "C-N", "radicals_formed": "CCCC([NH])=O + Cc1c[c]ccc1", "enthalpy_of_homolysis_kcal_per_mol": 110.0}
{"bond": "C-H", "radicals_formed": "CCCC(=O)Nc1c[c]cc(C)c1 + hydrogen atom, [H]", "enthalpy_of_homolysis_kcal_per_mol": 112.6}
{"bond": "C-H", "radicals_formed": "CCCC(=O)Nc1[c]c(C)ccc1 + hydrogen atom, [H]", "enthalpy_of_homolysis_kcal_per_mol": 113.0}
{"bond": "C-H", "radicals_formed": "CCCC(=O)Nc1[c]ccc(C)c1 + hydrogen atom, [H]", "enthalpy_of_homolysis_kcal_per_mol": 113.2}
{"bond": "C-H", "radicals_formed": "CCCC(=O)Nc1cc[c]c(C)c1 + hydrogen atom, [H]", "enthalpy_of_homolysis_kcal_per_mol": 113.3}

COC(C)(Cc1ccccc1)OC

{"bond": "C-C", "radicals_formed": "CO[C](C)OC + benzyl radical, [CH2]c1ccccc1", "enthalpy_of_homolysis_kcal_per_mol": 75.6}
{"bond": "C-O", "radicals_formed": "methyl radical, [CH3] + COC(C)([O])Cc1ccccc1", "enthalpy_of_homolysis_kcal_per_mol": 83.2}
{"bond": "C-C", "radicals_formed": "CO[C](Cc1ccccc1)OC + methyl radical, [CH3]", "enthalpy_of_homolysis_kcal_per_mol": 88.3}
{"bond": "C-H", "radicals_formed": "COC(C)([CH]c1ccccc1)OC + hydrogen atom, [H]", "enthalpy_of_homolysis_kcal_per_mol": 89.2}
{"bond": "C-O", "radicals_formed": "methoxy radical, C[O] + CO[C](C)Cc1ccccc1", "enthalpy_of_homolysis_kcal_per_mol": 89.5}
{"bond": "C-H", "radicals_formed": "[CH2]OC(C)(Cc1ccccc1)OC + hydrogen atom, [H]", "enthalpy_of_homolysis_kcal_per_mol": 95.9}
{"bond": "C-H", "radicals_formed": "[CH2]C(Cc1ccccc1)(OC)OC + hydrogen atom, [H]", "enthalpy_of_homolysis_kcal_per_mol": 103.2}
{"bond": "C-C", "radicals_formed": "[CH2]C(C)(OC)OC + phenyl radical, [c]1ccccc1", "enthalpy_of_homolysis_kcal_per_mol": 104.1}
{"bond": "C-H", "radicals_formed": "COC(C)(Cc1[c]cccc1)OC + hydrogen atom, [H]", "enthalpy_of_homolysis_kcal_per_mol": 112.4}
{"bond": "C-H", "radicals_formed": "COC(C)(Cc1c[c]ccc1)OC + hydrogen atom, [H]", "enthalpy_of_homolysis_kcal_per_mol": 112.5}
{"bond": "C-H", "radicals_formed": "COC(C)(Cc1cc[c]cc1)OC + hydrogen atom, [H]", "enthalpy_of_homolysis_kcal_per_mol": 112.8}

C=CC(CC(=O)O)OC=Cc1ccc(OC)cc1

{"bond": "C-O", "radicals_formed": "C=C[CH]CC(=O)O + COc1ccc(C=C[O])cc1", "enthalpy_of_homolysis_kcal_per_mol": 42.1}
{"bond": "C-O", "radicals_formed": "C=CC(CC(=O)O)OC=Cc1ccc([O])cc1 + methyl radical, [CH3]", "enthalpy_of_homolysis_kcal_per_mol": 60.1}
{"bond": "C-C", "radicals_formed": "C=C[CH]OC=Cc1ccc(OC)cc1 + [CH2]C(=O)O", "enthalpy_of_homolysis_kcal_per_mol": 70.6}
{"bond": "C-H", "radicals_formed": "C=C[C](CC(=O)O)OC=Cc1ccc(OC)cc1 + hydrogen atom, [H]", "enthalpy_of_homolysis_kcal_per_mol": 84.1}
{"bond": "C-C", "radicals_formed": "[CH2]C(C=C)OC=Cc1ccc(OC)cc1 + O=[C]O", "enthalpy_of_homolysis_kcal_per_mol": 94.2}
{"bond": "C-H", "radicals_formed": "C=CC([CH]C(=O)O)OC=Cc1ccc(OC)cc1 + hydrogen atom, [H]", "enthalpy_of_homolysis_kcal_per_mol": 96.6}
{"bond": "C-H", "radicals_formed": "[CH2]Oc1ccc(C=COC(C=C)CC(=O)O)cc1 + hydrogen atom, [H]", "enthalpy_of_homolysis_kcal_per_mol": 97.4}
{"bond": "C-C", "radicals_formed": "vinyl radical, [CH]=C + COc1ccc(C=CO[CH]CC(=O)O)cc1", "enthalpy_of_homolysis_kcal_per_mol": 98.9}
{"bond": "C-O", "radicals_formed": "C=CC([O])CC(=O)O + [CH]=Cc1ccc(OC)cc1", "enthalpy_of_homolysis_kcal_per_mol": 101.7}
{"bond": "C-O", "radicals_formed": "C=CC(CC(=O)O)OC=Cc1cc[c]cc1 + methoxy radical, C[O]", "enthalpy_of_homolysis_kcal_per_mol": 101.8}
{"bond": "C-H", "radicals_formed": "C=CC(CC(=O)O)OC=[C]c1ccc(OC)cc1 + hydrogen atom, [H]", "enthalpy_of_homolysis_kcal_per_mol": 104.6}
{"bond": "C-H", "radicals_formed": "C=[C]C(CC(=O)O)OC=Cc1ccc(OC)cc1 + hydrogen atom, [H]", "enthalpy_of_homolysis_kcal_per_mol": 109.0}
{"bond": "C-H", "radicals_formed": "C=CC(CC(=O)O)O[C]=Cc1ccc(OC)cc1 + hydrogen atom, [H]", "enthalpy_of_homolysis_kcal_per_mol": 109.4}
{"bond": "C-O", "radicals_formed": "C=CC(C[C]=O)OC=Cc1ccc(OC)cc1 + hydroxyl radical, [OH]", "enthalpy_of_homolysis_kcal_per_mol": 109.9}
{"bond": "O-H", "radicals_formed": "C=CC(CC([O])=O)OC=Cc1ccc(OC)cc1 + hydrogen atom, [H]", "enthalpy_of_homolysis_kcal_per_mol": 110.2}
{"bond": "C-H", "radicals_formed": "[CH]=CC(CC(=O)O)OC=Cc1ccc(OC)cc1 + hydrogen atom, [H]", "enthalpy_of_homolysis_kcal_per_mol": 111.9}
{"bond": "C-H", "radicals_formed": "C=CC(CC(=O)O)OC=Cc1c[c]c(OC)cc1 + hydrogen atom, [H]", "enthalpy_of_homolysis_kcal_per_mol": 112.4}
{"bond": "C-H", "radicals_formed": "C=CC(CC(=O)O)OC=Cc1[c]cc(OC)cc1 + hydrogen atom, [H]", "enthalpy_of_homolysis_kcal_per_mol": 112.5}
{"bond": "C-C", "radicals_formed": "[CH]=COC(C=C)CC(=O)O + COc1cc[c]cc1", "enthalpy_of_homolysis_kcal_per_mol": 119.0}